**Reaction energies (computed, gas phase, 298.15 K, from a machine-learned potential, ±5 kJ/mol)**

reaction	type	ΔH (kJ/mol)	ΔG (kJ/mol)
CC(=O)C[Si](C)(C#Cc1ncco1)CC(C)c1ncnc([N+](=O)[O-])n1 + O -> CC(=O)C[Si](C)(C#Cc1ncco1)CC(C)c1ncncn1 + O[N+](=O)[O-]	reverse of the nitration of the aromatic ring with nitric acid	101	93
C#C[Si](C)(CC(C)=O)CC(C)c1ncncn1 + Cc1ncco1 -> CC(=O)C[Si](C)(C#Cc1ncco1)CC(C)c1ncncn1 + C	reverse of the exchange of groups with methane	-16	-3
CC(C[Si](C)(C#Cc1ncco1)CC(C)c1ncncn1)=NO + O -> CC(=O)C[Si](C)(C#Cc1ncco1)CC(C)c1ncncn1 + NO	reverse of the oxime formation	37	31
CC(=O)C(Cl)[Si](C)(C#Cc1ncco1)CC(C)c1ncncn1 + Cl -> CC(=O)C[Si](C)(C#Cc1ncco1)CC(C)c1ncncn1 + ClCl	reverse of the chlorination of a saturated carbon	101	98